Heats of reaction (computed, gas phase, 298.15 K, ±3 kJ/mol)

| reaction | type | ΔH (kJ/mol) | Gibbs energy of reaction (kJ/mol) |
| --- | --- | --- | --- |
| NCCCC1CC1 + ClCl = NCCCC1CC1Cl + Cl | chlorination of a saturated carbon | -121 | -118 |
| OCC1CCN(S)C1 + ClCl = OCC1CCN(S)C1Cl + Cl | chlorination of a saturated carbon | -151 | -146 |
| O=[N+]([O-])C=C(S)C1CC1 + 3 [H][H] = NC=C(S)C1CC1 + 2 O | reduction of the nitro group with hydrogen | -461 | -448 |
| COCC1CCOC1=O + ClCl = COCC1(Cl)CCOC1=O + Cl | chlorination of a saturated carbon | -120 | -117 |
| CC(=O)NCC(C)Br = C=CCNC(C)=O + Br | loss of hydrogen bromide | 91 | 44 |
| CC(CC#N)C(F)(F)F + C = CC(F)(F)F + CCCC#N | exchange of groups with methane | 5 | -2 |
| CC(=O)OCC(=N)CN + C = CCOC(C)=O + N=CCN | exchange of groups with methane | 24 | 14 |
| C=Cc1ncco1 + C=CC=C = C1=CCC(c2ncco2)CC1 | Diels-Alder reaction with 1,3-butadiene | -160 | -99 |
| CC(CS)CC=O + C#N = CC(CS)CC(O)C#N | addition of hydrogen cyanide to the carbonyl group | -51 | -6 |
| CC(CCl)N(C)C + C = CCCl + CCN(C)C | exchange of groups with methane | 12 | 3 |
| NNC1CCNCO1 + ClCl = NNC1OCNCC1Cl + Cl | chlorination of a saturated carbon | -122 | -120 |